Geometry, computed (gas phase, Å, at the energy minimum)

C#C[C@@](O)(COc1cc(/C=C\Br)c2ccccc2n1)c1ncco1, C18H13BrN2O3:

Rotational constants (GHz): 0.255, 0.183, 0.132

37
C18H13BrN2O3
O -3.5926 2.5833 0.7122
C 0.1250 -1.6364 1.0822
C 1.8957 -3.1331 0.2327
C 2.3257 1.8041 0.3279
O -1.6063 -0.2619 1.8189
C -4.1208 0.2999 0.4297
H -2.9305 0.9905 2.6923
H -5.7649 -1.2493 0.2659
H -3.0769 3.1610 0.1333
N 0.3270 0.7658 1.1036
H -0.4017 -0.3192 -2.6966
H -0.5176 -2.4761 1.3000
H 2.8300 -3.4221 0.7020
H 5.1373 0.4277 -0.9710
Br -0.2220 -3.7337 -1.5858
C 2.1543 -0.6271 0.2746
O -1.7233 0.1088 -1.1433
C -2.1498 1.2753 -0.6332
C 3.4443 -0.6790 -0.2978
H 4.1459 2.6310 -0.4068
C -0.3466 -0.3196 1.3306
H 1.7843 -4.9943 -0.7736
C -0.8741 0.4763 -2.1525
C 4.1497 0.4766 -0.5351
C 1.5854 0.6305 0.5817
H 1.8674 2.7525 0.5690
H -0.3040 2.4647 -2.8744
H 3.8710 -1.6382 -0.5569
C -3.0458 1.2896 0.5742
C 3.5853 1.7268 -0.2160
N -1.6863 2.3284 -1.2160
C -2.2346 1.0119 1.8587
C 1.3490 -4.0251 -0.5907
C 1.3669 -1.7930 0.5401
H -1.5052 1.8067 1.9828
C -0.8505 1.8241 -2.2076
C -4.9907 -0.5273 0.3448

C#Cc1cnc(N(C)C)c([N+](=O)[O-])c1SC, C10H11N3O2S:

Rotational constants (GHz): 0.765, 0.404, 0.286

27
C10H11N3O2S
C -0.1944 1.8126 0.5196
H -0.4904 0.5330 3.6304
H -2.1215 0.9291 4.1978
H -0.9130 -2.2331 -2.0172
C 2.2470 -1.3310 -2.4535
H 1.4826 2.6859 -0.4799
C -1.3927 1.0952 3.4074
H 0.3218 -2.7649 -3.1426
O -0.2682 -2.6502 0.8152
N 1.0118 -1.4536 -1.7000
C -0.4442 -0.5085 0.0240
O -2.2212 -1.9686 0.1540
H -1.1798 2.1551 3.3247
H 0.2844 -3.4342 -1.5005
C 0.9071 1.7800 -0.3373
C 0.1286 -2.5349 -2.0965
C 0.6173 -0.4247 -0.9112
C -0.9068 4.1399 1.5195
C -0.8693 0.5977 0.7480
C -0.5951 3.0566 1.0863
H 2.6130 -2.3339 -2.6623
N 1.3032 0.7231 -1.0296
S -2.1788 0.4400 1.9177
H 2.9851 -0.7897 -1.8730
H 2.0945 -0.8006 -3.3961
H -1.1944 5.0881 1.9011
N -1.0266 -1.8083 0.3541

CN[C@@H]1CCCN(C(C)=O)[C@@H]1B(O)O, C8H17BN2O3:

Rotational constants (GHz): 0.805, 0.684, 0.496

31
C8H17BN2O3
C 0.9018 0.3968 -0.7238
H 0.7564 0.4351 2.6690
O -0.5099 1.2275 -2.7469
H -0.5556 -1.4093 1.7292
C 1.0527 0.0120 1.7138
H 0.9693 -2.0504 2.3192
H 0.4236 -2.9495 0.0405
O -0.6290 2.5169 -0.2478
H 0.3183 2.6473 2.7187
C -0.2163 1.9359 0.7560
H -2.8926 -1.9799 -1.3731
C 0.8335 -1.9468 0.1625
B 0.4753 1.4842 -1.8388
H -1.1674 3.3228 2.0231
H -1.5025 -0.4311 -0.2092
H 1.1230 3.0071 -2.8325
H 2.1467 0.0021 1.6773
O 1.4186 2.4434 -2.1155
C -1.8323 -2.1700 -1.2218
H -1.4453 -2.6497 -2.1206
N -1.1418 -0.9030 -1.0296
C 0.5242 -1.4101 1.5566
H 1.9933 0.3052 -0.7641
H -1.1530 1.6772 2.6807
H 1.9169 -2.0356 0.0437
H -1.7251 -2.8738 -0.3900
N 0.5672 0.8444 0.6296
H 0.6658 -1.3710 -1.9038
C -0.5739 2.4226 2.1365
C 0.3175 -1.0045 -0.9341
H -1.0595 0.5043 -2.4047